A molecule relaxed and distorted, computed positions (Å). Atoms in the order of the SMILES, hydrogens last

Cc1ccc(NC(=O)NCCl)cc1:

484 meV higher:
atom x y z
C1 -1.051 -1.020 -3.670
C2 -0.333 -0.635 -2.413
C3 0.647 0.309 -2.373
C4 1.275 0.672 -1.200
C5 0.960 0.078 -0.040
N6 1.665 0.410 1.184
C7 1.121 0.731 2.407
O8 1.824 0.813 3.383
N9 -0.263 1.026 2.408
C10 -0.913 0.949 3.607
Cl11 -1.584 -0.705 3.931
C12 -0.011 -0.880 0.010
C13 -0.672 -1.243 -1.154
H14 -1.793 -1.815 -3.480
H15 -1.621 -0.187 -4.086
H16 -0.353 -1.350 -4.436
H17 0.926 0.819 -3.357
H18 2.084 1.447 -1.238
H19 2.634 0.357 1.191
H20 -0.755 0.856 1.531
H21 -0.285 1.281 4.430
H22 -1.816 1.605 3.569
H23 -0.292 -1.419 0.962
H24 -1.467 -1.979 -1.172

Relaxed:
atom x y z
C1 -1.054 -1.024 -3.663
C2 -0.351 -0.650 -2.390
C3 0.667 0.305 -2.391
C4 1.311 0.672 -1.218
C5 0.966 0.067 -0.012
N6 1.656 0.422 1.171
C7 1.117 0.732 2.394
O8 1.793 0.797 3.401
N9 -0.234 1.034 2.383
C10 -0.952 0.977 3.595
Cl11 -1.561 -0.697 3.969
C12 -0.031 -0.906 0.003
C13 -0.691 -1.242 -1.176
H14 -1.759 -1.835 -3.496
H15 -1.605 -0.177 -4.070
H16 -0.341 -1.346 -4.422
H17 0.953 0.779 -3.322
H18 2.082 1.430 -1.228
H19 2.659 0.357 1.186
H20 -0.745 0.856 1.535
H21 -0.299 1.251 4.414
H22 -1.837 1.599 3.553
H23 -0.281 -1.407 0.929
H24 -1.466 -1.995 -1.149